Calculated electron affinities of radicals (isolated molecules, 298.15 K, from a machine-learned potential, ±1.9 kJ/mol):

| radical | anion | electron affinity (kJ/mol) |
| --- | --- | --- |
| O=C(O)[CH]CC1CCC1 | O=C(O)[CH-]CC1CCC1 | 170.0 |
| O=C(O)[CH]CCCF | O=C(O)[CH-]CCCF | 180.9 |
| O=C(O)[CH]CC1CO1 | O=C(O)[CH-]CC1CO1 | 190.4 |
| O=C(O)[CH]CCCl | O=C(O)[CH-]CCCl | 203.7 |
| O=C(O)[CH]CF | O=C(O)[CH-]CF | 218.3 |
| [O]C(=O)CCC1CCC1 | O=C([O-])CCC1CCC1 | 326.9 |
| [O]C(=O)CCCCF | O=C([O-])CCCCF | 342.9 |
| [O]C(=O)CCC1CO1 | O=C([O-])CCC1CO1 | 344.8 |
| [O]C(=O)CCCCl | O=C([O-])CCCCl | 351.9 |
| [O]C(=O)CCF | O=C([O-])CCF | 355.1 |
| [O]C(=O)CCCl | O=C([O-])CCCl | 364.1 |